## Computed tautomeric equilibria (isolated molecules, 298.15 K, ±0.02 eV)

| tautomer A | tautomer B | ΔH (A to B) (eV) | ΔG (A to B) (eV) |
| --- | --- | --- | --- |
| C=Cc1ccncc1C(=N)O | C=Cc1ccncc1C(N)=O | -0.482 | -0.503 |
| C=C(O)N=C1C=NC=CC1=CC | C=Cc1ccncc1NC(C)=O | -1.800 | -1.802 |
| C=Cc1ccncc1NC(=C)O | C=Cc1ccncc1NC(C)=O | -0.946 | -0.973 |
| CC=C1C=CN=CC1=NC(C)=O | C=Cc1ccncc1NC(C)=O | -1.091 | -1.050 |
| C=Cc1ccncc1N=C(C)O | C=Cc1ccncc1NC(C)=O | -0.338 | -0.356 |